Conformers (calculated, gas phase, atoms numbered as in the SMILES, hydrogens last, ±0.004 eV):

C=C[C@@H]1CC[C@H]1Br

conformer: shape, energy above the lowest (eV)
1: C1-C2-C3-C4 -131°, 0.000
2: C1-C2-C3-C4 -135°, 0.107
3: C1-C2-C3-C4 -10°, 0.116

C=C[C@@H]1CC[C@@H]1C(=O)OC

1: C1-C2-C3-C4 -2°; C5-C6-C7-O8 -12°; C6-C7-O9-C10 175°, 0.000
2: C1-C2-C3-C4 -130°; C5-C6-C7-O8 -20°; C6-C7-O9-C10 176°, 0.007
3: C1-C2-C3-C4 -135°; C5-C6-C7-O8 -10°; C6-C7-O9-C10 175°, 0.010
4: C1-C2-C3-C4 -139°; C5-C6-C7-O8 167°; C6-C7-O9-C10 -176°, 0.065

C=C[C@@H]1CC[C@H]1C(=O)OC

1: C1-C2-C3-C4 -130°; C5-C6-C7-O8 44°; C6-C7-O9-C10 -179°, 0.000
2: C1-C2-C3-C4 -130°; C5-C6-C7-O8 -58°; C6-C7-O9-C10 179°, 0.065